Geometry (calculated, isolated molecules, Å, at the energy minimum)

24
C10H11NOS
H -0.2022 -0.3275 2.8325
S 2.0675 -0.7051 2.2540
H 2.2281 1.6563 2.6204
H 1.6442 0.7706 4.0734
C 0.1031 0.7422 0.8787
C -0.7845 1.2968 -2.0894
H -1.4081 -1.9982 -1.6876
C -1.7977 -0.8227 -3.4441
C -0.8304 0.0634 -1.4361
O 2.0838 -1.8503 3.1939
H -1.1500 -1.8186 1.0778
H 0.4972 -2.0829 0.4583
C -0.2168 -1.3326 0.7991
H 3.3655 0.7104 3.6140
C -1.3505 -1.0186 -2.1421
C 2.3464 0.7698 3.2413
C -1.2556 1.3868 -3.3892
N -1.7594 0.3527 -4.0734
H 0.2536 1.8115 0.9252
H -0.3827 2.1705 -1.5951
C -0.3540 -0.0989 -0.0710
C 0.3349 -0.3575 1.8833
H -2.2052 -1.6508 -4.0095
H -1.2272 2.3325 -3.9144
SMILES: C[S@@](=O)[C@H]1C=C(c2ccncc2)C1

29
C11H14NO2P
C 1.7071 1.9300 -2.3634
H -1.7662 -4.7059 3.8146
O 2.1584 1.5567 -0.0290
P 0.5737 3.4092 -2.4582
H 1.3617 3.8790 -0.1711
H 0.5919 5.2833 -0.9497
C -1.3601 -3.5187 0.6705
H 0.3873 -1.2460 2.4772
C -0.6504 -2.9445 3.2933
H 1.4508 1.2581 -3.1793
H -1.6340 -3.7380 -0.3535
H -1.3590 1.9505 -2.1953
H -1.6482 3.5632 -1.5423
C 1.6340 1.2218 -1.0506
H 2.2334 4.8227 -1.3949
C -1.4346 -4.0629 3.0118
H -0.3751 -2.7226 4.3144
C -0.1519 -1.5482 -0.1639
C 1.2586 4.4346 -1.1023
H -0.4527 -1.8181 -1.1735
N 0.5571 -0.5075 0.0519
H 2.7198 2.3020 -2.5080
H -0.7075 2.3923 -0.6028
C -0.5773 -2.3987 0.9475
O 0.8068 0.1317 -1.1812
C -0.2213 -2.1144 2.2704
C -1.7882 -4.3499 1.7000
C -0.9191 2.7563 -1.6094
H -2.3946 -5.2159 1.4770
SMILES: CP(C)CC(=O)O/N=C/c1ccccc1

29
C11H14NO2P
C 3.6516 1.9117 1.3999
C 1.8160 1.3908 2.8590
H 3.1890 1.9288 -0.6948
H 4.6908 2.1705 1.2548
H -2.6899 0.2460 -2.7737
H 0.6845 -1.4391 -1.1573
C -0.1699 -2.1128 -1.2143
C -2.2442 0.0991 -0.7144
H -3.5014 -2.4472 -2.9678
H 0.2071 -3.1222 -1.3772
O -1.1830 0.5673 0.0294
H -2.4453 -3.7260 -2.3708
C 2.8059 1.7752 0.3041
P -1.2273 -1.6712 -2.6498
H -1.0346 0.7341 -2.3622
C 3.1523 1.7184 2.6828
C -1.8287 0.0217 -2.1468
H 3.7992 1.8245 3.5415
H 0.8257 1.3489 -0.3822
C 0.9540 1.2437 1.7643
H 1.4275 1.2431 3.8583
H -0.6631 0.8884 3.1591
H -0.7059 -2.0867 -0.2649
C -0.4319 0.8947 2.0990
C 1.4680 1.4436 0.4755
C -2.7092 -2.6747 -2.2557
H -3.0789 -2.5003 -1.2459
O -3.2960 -0.2395 -0.2600
N -1.4620 0.5691 1.4100
SMILES: CP(C)CC(=O)O/N=C\c1ccccc1

23
C8H14S
C -0.6018 1.2069 1.3163
C -0.7758 -0.1034 -0.8537
H 0.4857 1.1409 1.3216
C 0.7166 -0.2389 -1.0339
H -3.0930 1.3199 -1.0861
S 1.4598 0.7139 -2.1391
H -0.8861 2.1314 1.8183
C -2.6816 1.3152 -0.0769
H -0.1497 -1.9344 0.9225
H 3.4190 -1.9905 0.2483
H -2.9790 2.2408 0.4156
H 3.4459 -0.2874 -0.2483
H -1.2033 -0.9654 -0.3419
H -1.2210 -0.0593 -1.8474
C 0.9096 -1.9510 0.7254
H 3.2081 -1.5291 -1.4517
H -0.9916 0.3741 1.9059
C 2.9796 -1.2559 -0.4228
C -1.1656 1.1767 -0.0977
C 1.4960 -1.1795 -0.2081
H 1.5067 -2.6240 1.3246
H -3.1361 0.4862 0.4693
H -0.7423 2.0126 -0.6603
SMILES: C=C(C)C(=S)CC(C)C

24
C7H15NO
C 1.3084 -1.7091 0.4208
C -0.9015 0.0985 -1.8639
N 0.0340 0.5844 -0.8669
H -0.2682 -1.4234 1.8466
H -1.0721 -0.9692 -1.7382
H -0.6562 2.6095 -0.9260
O 2.1973 -0.5115 2.3080
C 0.2572 2.0068 -1.0390
C -1.7483 0.6276 0.9204
C -0.3270 0.2416 0.5136
H 0.9898 2.3533 -0.3119
C 2.3878 -1.1778 1.3181
H 1.3898 -2.8003 0.4555
H -1.8745 0.6090 -1.8319
H 1.5603 -1.4155 -0.6012
H 3.4187 -1.4477 1.0245
H -1.8807 0.4768 1.9912
H 0.6520 2.1897 -2.0382
H -1.9597 1.6740 0.7027
H -2.4886 0.0154 0.4042
C -0.0899 -1.2443 0.7854
H -0.8228 -1.8412 0.2388
H -0.4757 0.2551 -2.8545
H 0.3700 0.7982 1.1418
SMILES: C[C@@H](CCC=O)N(C)C

20
C9H8FNO
H 2.3083 -2.1791 1.5380
H 0.5518 1.8386 -1.1335
H 1.8132 -1.0253 -0.6063
H -0.7416 0.0864 3.4767
O -2.4286 1.7792 -0.8121
H 0.0565 -0.9478 -2.2635
H -2.1391 0.3312 -3.2468
C -0.1938 -0.1400 2.5743
H 0.6306 0.4890 -3.1618
H -1.2532 1.2482 1.3285
F 1.0792 -1.7198 3.7568
C -0.4699 0.5045 1.3743
C -1.5257 1.2172 -1.3730
C 0.2459 0.1939 0.2172
C 1.5362 -1.4273 1.4740
C 0.8065 -1.0937 2.5995
C -0.0487 0.1278 -2.3927
N -1.4338 0.5657 -2.5693
C 1.2469 -0.7743 0.2808
C -0.0407 0.9257 -1.0611
SMILES: O=C1NC[C@@H]1c1ccc(F)cc1